Bond dissociation enthalpies (computed, isolated molecules, 298.15 K, ±0.02 eV)

**C=CCC(=CCC)C1CC1**

bond: radicals formed, bond dissociation enthalpy (eV)
C-C: [CH2]C=C(CC=C)C1CC1 + [CH3], 3.191
C-H: C=C[CH]C(=CCC)C1CC1 + [H], 3.341
C-C: [CH2]C=C + CCC=[C]C1CC1, 3.552
C-H: C=CCC(=C[CH]C)C1CC1 + [H], 3.630
C-C: [CH]=C + [CH2]C(=CCC)C1CC1, 3.754
C-H: C=CCC(=CCC)[C]1CC1 + [H], 4.102
C-C: [CH]=C(CC=C)C1CC1 + [CH2]C, 4.327
C-H: [CH2]CC=C(CC=C)C1CC1 + [H], 4.404
C-C: C=CC[C]=CCC + [CH]1CC1, 4.656
C-H: C=[C]CC(=CCC)C1CC1 + [H], 4.657
C-H: C=CCC(=[C]CC)C1CC1 + [H], 4.682
C-H: C=CCC(=CCC)C1[CH]C1 + [H], 4.710
C-H: [CH]=CCC(=CCC)C1CC1 + [H], 4.841

**N#Cc1ccc(CC(=O)C=CF)cc1**

C-C: [CH2]c1ccc(C#N)cc1 + O=[C]C=CF, 3.023
C-H: N#Cc1ccc([CH]C(=O)C=CF)cc1 + [H], 3.607
C-C: N#Cc1cc[c]cc1 + [CH2]C(=O)C=CF, 4.186
C-C: N#Cc1ccc(C[C]=O)cc1 + [CH]=CF, 4.316
C-H: N#Cc1ccc(CC(=O)C=[C]F)cc1 + [H], 4.855
C-H: N#Cc1c[c]c(CC(=O)C=CF)cc1 + [H], 4.914
C-H: N#Cc1ccc(CC(=O)[C]=CF)cc1 + [H], 4.947
C-H: N#Cc1[c]cc(CC(=O)C=CF)cc1 + [H], 4.968
C-F: [CH]=CC(=O)Cc1ccc(C#N)cc1 + [F], 5.333
C-C: [C]#N + O=C(C=CF)Cc1cc[c]cc1, 5.792

**NC(=O)c1nnc[nH]1**

C-N: [NH2] + O=[C]c1nnc[nH]1, 4.632
N-H: NC(=O)C1=NN=C[N]1 + [H], 4.764
C-C: N[C]=O + [c]1nnc[nH]1, 4.864
N-H: [NH]C(=O)c1nnc[nH]1 + [H], 5.077
C-H: NC(=O)c1nn[c][nH]1 + [H], 5.185

**COC(=O)c1cncc(N)c1**

C-O: [CH3] + Nc1cncc(C([O])=O)c1, 3.831
N-H: COC(=O)c1cncc([NH])c1 + [H], 4.011
C-H: [CH2]OC(=O)c1cncc(N)c1 + [H], 4.303
C-O: C[O] + Nc1cncc([C]=O)c1, 4.372
C-N: COC(=O)c1c[c]cnc1 + [NH2], 4.547
C-H: COC(=O)c1cn[c]c(N)c1 + [H], 4.619
C-C: CO[C]=O + Nc1c[c]cnc1, 4.663
C-H: COC(=O)c1[c]ncc(N)c1 + [H], 4.735
C-H: COC(=O)c1[c]c(N)cnc1 + [H], 4.950

**OB(O)C1CCCC1COc1ccnnc1**

C-O: [CH2]C1CCCC1B(O)O + [O]c1ccnnc1, 3.239
C-C: OB(O)C1[CH]CCC1 + [CH2]Oc1ccnnc1, 3.759
C-H: OB(O)[C]1CCCC1COc1ccnnc1 + [H], 3.817
C-H: OB(O)C1CCC[C]1COc1ccnnc1 + [H], 4.104
C-H: OB(O)C1CC[CH]C1COc1ccnnc1 + [H], 4.198
C-H: OB(O)C1[CH]CCC1COc1ccnnc1 + [H], 4.203
C-H: OB(O)C1C[CH]CC1COc1ccnnc1 + [H], 4.226
C-H: OB(O)C1CCCC1[CH]Oc1ccnnc1 + [H], 4.258
C-B: O[B]O + [CH]1CCCC1COc1ccnnc1, 4.302
C-O: [O]CC1CCCC1B(O)O + [c]1ccnnc1, 4.453
C-H: OB(O)C1CCCC1COc1[c]nncc1 + [H], 4.637
C-H: OB(O)C1CCCC1COc1c[c]nnc1 + [H], 4.730
C-H: OB(O)C1CCCC1COc1[c]cnnc1 + [H], 4.883
O-H: [O]B(O)C1CCCC1COc1ccnnc1 + [H], 4.988
B-O: [OH] + O[B]C1CCCC1COc1ccnnc1, 6.473

**C=CC1CCCC(OC(C)=O)C1**

C-H: C=C[C]1CCCC(OC(C)=O)C1 + [H], 3.628
C-O: C=CC1C[CH]CCC1 + CC([O])=O, 3.936
C-C: C=CC1CCCC(O[C]=O)C1 + [CH3], 4.062
C-H: [CH2]C(=O)OC1CCCC(C=C)C1 + [H], 4.270
C-H: C=CC1C[CH]CC(OC(C)=O)C1 + [H], 4.297
C-H: C=CC1CCC[C](OC(C)=O)C1 + [H], 4.316
C-C: [CH]=C + CC(=O)OC1C[CH]CCC1, 4.327
C-H: C=CC1[CH]CCC(OC(C)=O)C1 + [H], 4.331
C-H: C=CC1CC[CH]C(OC(C)=O)C1 + [H], 4.354
C-H: C=CC1[CH]C(OC(C)=O)CCC1 + [H], 4.365
C-O: C=CC1CCCC([O])C1 + C[C]=O, 4.370
C-H: C=[C]C1CCCC(OC(C)=O)C1 + [H], 4.687
C-H: [CH]=CC1CCCC(OC(C)=O)C1 + [H], 4.819

**CNC(=O)CCC(=O)O**

C-C: [CH2]C(=O)NC + [CH2]C(=O)O, 3.657
C-C: CN[C]=O + [CH2]CC(=O)O, 3.869
C-H: [CH2]NC(=O)CCC(=O)O + [H], 4.048
C-H: CNC(=O)C[CH]C(=O)O + [H], 4.053
C-H: CNC(=O)[CH]CC(=O)O + [H], 4.088
C-C: [CH2]CC(=O)NC + O=[C]O, 4.096
C-N: [CH3] + [NH]C(=O)CCC(=O)O, 4.143
C-N: C[NH] + O=[C]CCC(=O)O, 4.251
N-H: C[N]C(=O)CCC(=O)O + [H], 4.622
C-O: CNC(=O)CC[C]=O + [OH], 4.775
O-H: CNC(=O)CCC([O])=O + [H], 4.789